Deprotonation enthalpies of CC(C)(C)CPCN, calculated (gas phase, 298.15 K, ±0.5 kcal/mol):

ion formed        atom  deprotonation enthalpy (kcal/mol)
CC(C)(C)CPC[NH-]  N     385.0